Distorted molecules, computed positions (pm) and forces (nN, ±0.014). Atoms in the order of the SMILES, hydrogens last

## CS/C=C/C=C\N

Energy above the relaxed shape: 140 zJ

{"atoms": ["C", "S", "C", "C", "C", "C", "N", "H", "H", "H", "H", "H", "H", "H", "H", "H"],
 "positions": [[124.1, -221.3, 257.0], [104.1, -39.8, 223.2], [-10.7, -41.2, 100.4], [-7.8, 31.9, -13.1], [-115.8, 45.4, -106.3], [-107.1, 128.1, -217.7], [-5.1, 213.8, -256.3], [193.0, -223.8, 351.2], [25.9, -258.6, 279.4], [166.0, -268.4, 164.0], [-96.8, -114.5, 118.7], [82.6, 107.4, -19.1], [-198.9, -27.8, -99.6], [-179.7, 120.4, -284.0], [-24.8, 300.2, -309.2], [57.8, 238.5, -176.2]],
 "forces": [[2.352, 1.685, 0.453], [2.221, -0.48, 2.025], [-3.607, -2.794, -1.554], [2.691, 3.356, 1.663], [0.641, 0.596, -2.817], [3.433, -1.026, 5.559], [2.237, 1.605, 2.573], [-1.908, -0.451, -3.095], [-0.441, -0.64, 0.32], [-0.323, 0.435, 2.005], [1.677, 1.788, -0.697], [-2.748, -2.616, -0.202], [0.891, 1.283, -0.229], [-5.334, -0.307, -4.706], [-0.568, -1.837, 0.778], [-1.215, -0.6, -2.076]]}

## CC(=O)O[C@H]1CCC[C@@H]1C=[N+]=[N-]

Energy above the relaxed shape: 853 zJ

{"atoms": ["C", "C", "O", "O", "C", "C", "C", "C", "C", "C", "N", "N", "H", "H", "H", "H", "H", "H", "H", "H", "H", "H", "H", "H"],
 "positions": [[110.7, 243.4, -253.1], [134.1, 129.5, -156.9], [220.6, 34.6, -178.6], [49.6, 129.7, -52.7], [67.2, 7.9, 43.3], [-20.4, 46.5, 155.6], [-150.7, 7.9, 130.1], [-149.3, -74.5, 11.4], [0.7, -125.7, -29.5], [49.2, -242.7, 63.8], [-21.0, -285.0, 147.1], [-87.1, -319.6, 238.3], [122.6, 339.7, -185.0], [193.0, 241.7, -335.2], [4.3, 252.9, -282.4], [168.1, -10.2, 64.0], [18.7, -6.6, 242.6], [-18.0, 149.3, 191.2], [-195.5, -49.6, 199.1], [-230.2, 101.7, 99.7], [-173.2, -24.1, -91.6], [-213.1, -177.7, 3.2], [30.4, -119.6, -117.5], [133.5, -273.7, 68.5]],
 "forces": [[2.255, 3.24, 1.819], [3.807, -6.366, -1.969], [-5.452, 6.343, 1.759], [2.115, -2.553, 0.334], [-2.181, 0.977, -4.589], [6.908, 2.154, 4.899], [-9.715, 4.703, -5.626], [-0.64, -8.261, -11.78], [-3.982, 4.09, 19.769], [-7.134, 12.388, -13.974], [-12.56, -6.19, 15.599], [1.935, 0.836, -3.53], [0.148, -2.665, -2.416], [-3.081, 0.115, 2.202], [1.225, -0.792, -0.494], [2.515, 0.558, 0.25], [0.031, -0.48, 0.274], [1.089, 0.331, -0.887], [-2.554, -2.199, 4.928], [3.503, -3.764, 2.016], [-0.137, -0.696, 3.41], [1.451, 4.296, 1.216], [3.511, -0.575, -12.865], [16.944, -5.482, -0.345]]}

## O=[N+]([O-])c1ccc(/C=C/C=C\C=C/B(O)O)cc1

Energy above the relaxed shape: 35 zJ

{"atoms": ["O", "N", "O", "C", "C", "C", "C", "C", "C", "C", "C", "C", "C", "B", "O", "O", "C", "C", "H", "H", "H", "H", "H", "H", "H", "H", "H", "H", "H", "H"],
 "positions": [[462.3, -64.0, 462.8], [406.9, 44.9, 461.1], [427.4, 134.7, 541.5], [309.1, 69.8, 354.9], [246.8, 193.3, 348.6], [154.8, 215.6, 247.2], [124.1, 116.2, 153.4], [25.3, 145.4, 49.8], [-31.8, 55.4, -32.7], [-129.4, 93.2, -132.2], [-194.2, 10.2, -217.3], [-176.5, -133.4, -222.6], [-241.8, -217.9, -305.5], [-349.7, -184.4, -412.9], [-415.3, -283.6, -480.8], [-388.7, -55.8, -449.6], [190.2, -7.0, 162.9], [282.4, -31.0, 263.2], [270.5, 269.0, 421.5], [105.2, 311.5, 240.5], [-5.1, 249.2, 41.6], [-5.2, -49.1, -23.9], [-151.9, 199.1, -138.0], [-264.9, 53.1, -286.9], [-105.0, -176.1, -153.2], [-215.6, -322.8, -294.0], [-388.8, -371.7, -454.4], [-451.5, -53.7, -511.6], [170.7, -84.7, 90.3], [334.3, -125.2, 271.2]],
 "forces": [[-0.002, -0.034, 0.002], [0.027, 0.019, 0.003], [-0.009, 0.014, 0.009], [-0.029, -0.006, -0.016], [-0.012, 0.011, -0.021], [-0.002, -0.02, -0.01], [0.02, 0.069, 0.037], [-0.024, -0.025, -0.022], [-0.003, 0.0, -0.005], [-0.006, -0.026, -0.007], [-0.012, 0.013, -0.035], [0.046, 0.022, 0.062], [-0.067, 0.303, -0.057], [-1.079, 1.349, -1.056], [0.173, -0.233, 0.171], [6.954, -1.302, 6.896], [0.012, -0.042, 0.006], [0.029, -0.026, 0.012], [0.003, 0.006, 0.002], [0.004, 0.001, 0.005], [-0.001, 0.008, 0.003], [0.008, 0.003, 0.002], [-0.01, -0.005, -0.006], [-0.033, -0.01, -0.036], [-0.024, -0.011, -0.025], [-0.057, 0.021, -0.055], [-0.012, -0.027, -0.026], [-5.875, -0.095, -5.821], [-0.001, -0.003, 0.002], [-0.018, 0.023, -0.009]]}

## C=CC/N=C\C=C\Br

Energy above the relaxed shape: 215 zJ

{"atoms": ["C", "C", "C", "N", "C", "C", "C", "Br", "H", "H", "H", "H", "H", "H", "H", "H"],
 "positions": [[-142.5, -43.3, -168.3], [-71.3, 68.8, -176.3], [68.2, 88.0, -124.0], [129.9, -34.9, -77.2], [99.5, -53.3, 36.9], [26.4, -6.4, 144.7], [21.4, -57.4, 267.9], [-82.2, 17.0, 405.3], [-102.5, -132.7, -122.6], [-242.5, -48.0, -208.7], [-114.2, 156.1, -224.2], [67.0, 165.9, -46.9], [130.3, 126.5, -205.0], [158.3, -163.7, 74.8], [-32.2, 80.7, 119.3], [76.7, -145.1, 298.1]],
 "forces": [[0.031, -0.023, 0.022], [0.058, 0.085, -0.051], [-0.034, 1.168, -2.042], [0.112, 4.55, -8.417], [5.83, -14.254, 9.96], [-3.412, 4.283, 1.178], [0.385, -0.389, -0.228], [0.109, -0.052, -0.27], [-0.011, -0.023, -0.007], [-0.018, -0.006, -0.004], [-0.026, 0.0, 0.009], [0.043, -0.024, -0.067], [-0.088, 0.188, -0.06], [-2.387, 4.078, -0.806], [-0.634, 0.438, 0.875], [0.04, -0.019, -0.094]]}